Calculated deprotonation enthalpies (gas phase, 298.15 K, from a machine-learned potential, ±0.5 kcal/mol):

CS(=O)(=O)CC(N)(C#N)CC(=O)O:

ion formed: atom; deprotonation enthalpy (kcal/mol)
CS(=O)(=O)CC(N)(C#N)CC(=O)[O-]: O; 321.4
CS(=O)(=O)CC(N)(C#N)[CH-]C(=O)O: C; 343.0
CS(=O)(=O)[CH-]C(N)(C#N)CC(=O)O: C; 350.8
[CH2-]S(=O)(=O)CC(N)(C#N)CC(=O)O: C; 352.1
CS(=O)(=O)CC([NH-])(C#N)CC(=O)O: N; 352.5

CS(=O)(=O)CC(N)C#N:

CS(=O)(=O)[CH-]C(N)C#N: C; 352.0
[CH2-]S(=O)(=O)CC(N)C#N: C; 353.5
CS(=O)(=O)C[C-](N)C#N: C; 353.7
CS(=O)(=O)CC([NH-])C#N: N; 360.4

CSC(N)(C#N)C[N+](=O)[O-]:

CSC(N)(C#N)[CH-][N+](=O)[O-]: C; 337.1

C[Si](C)(C)C(N)(C#N)COc1ccccc1:

C[Si](C)(C)C([NH-])(C#N)COc1ccccc1: N; 368.6

Cc1ccc(CC(N)(C#N)c2ccccc2)cc1:

Cc1ccc(CC([NH-])(C#N)c2ccccc2)cc1: N; 370.2

N#CC(N)(C#N)CCl:

N#CC([NH-])(C#N)CCl: N; 352.2